# Calculated tautomers (isolated molecules, 298.15 K, ±0.018 eV)

tautomer A: tautomer B, ΔH (A to B) (eV), ΔG (A to B) (eV)
N#Cc1nn[nH]n1: N#Cc1nnn[nH]1, 0.129, 0.125
N#Cc1n[nH]ncc1=N: N#Cc1nnncc1N, -0.251, -0.260
N#CC1=C(N=N)NSN1: N#Cc1nsnc1NN, -1.827, -1.828
N#Cc1ns[nH]c1=NN: N#Cc1nsnc1NN, -0.791, -0.793
N#Cn1nnc(=O)[nH]1: N#Cn1nnc(O)n1, -0.589, -0.577
N=C(O)C1(N)CCCC1: NC(=O)C1(N)CCCC1, -0.541, -0.580
N=C(O)C1(N)OC1Cl: NC(=O)C1(N)OC1Cl, -0.600, -0.605
N=C(O)C1(O)CCC1: NC(=O)C1(O)CCC1, -0.537, -0.550
N=C(O)C1CC1OCF: NC(=O)C1CC1OCF, -0.608, -0.644
NC(O)=C1CC1OCF: NC(=O)C1CC1OCF, -1.450, -1.463